Computed positions (pm), molecules relaxed and distorted. Atoms in the order of the SMILES, hydrogens last

C#C/C=C/C(=O)CSC

159 zJ higher:
atom  x (pm)  y (pm)  z (pm)
C1    116.6   -347.2  -251.2
C2    119.7   -255.7  -172.5
C3    126.3   -147.5  -80.9
C4    21.4    -104.4  -9.1
C5    37.9    8.0     86.3
O6    141.9   70.1    96.5
C7    -83.5   46.3    166.9
S8    -199.5  132.8   58.3
C9    -100.7  278.8   21.2
H10   113.3   -427.9  -320.2
H11   221.5   -97.1   -68.3
H12   -75.7   -151.0  -18.5
H13   -152.6  -68.1   213.9
H14   -54.4   109.6   250.4
H15   -79.9   334.7   112.0
H16   -160.6  339.9   -46.0
H17   -7.4    252.0   -27.8

Relaxed:
atom  x (pm)  y (pm)  z (pm)
C1    116.6   -347.2  -251.2
C2    119.7   -255.7  -172.5
C3    126.3   -147.5  -80.9
C4    21.4    -104.4  -9.1
C5    37.9    8.0     86.3
O6    141.9   70.1    96.5
C7    -83.5   46.3    166.9
S8    -199.5  132.8   58.3
C9    -100.7  278.8   21.2
H10   113.3   -427.9  -320.2
H11   221.5   -97.1   -68.3
H12   -75.7   -151.0  -18.5
H13   -136.7  -41.7   203.0
H14   -54.4   109.6   250.4
H15   -79.9   334.7   112.0
H16   -160.6  339.9   -46.0
H17   -7.4    252.0   -27.8

CP(C)/N=C\C=C\Cl

Relaxed:
atom  x (pm)  y (pm)  z (pm)
C1    249.2   10.3    -12.1
P2    81.5    -31.4   -72.1
C3    99.0    -213.3  -79.3
N4    3.2     -25.9   84.4
C5    -105.0  40.0    101.2
C6    -180.4  118.4   3.3
C7    -292.2  180.2   41.8
Cl8   -388.3  274.7   -64.5
H9    321.0   -9.5    -91.7
H10   254.0   116.1   12.7
H11   274.3   -48.8   76.0
H12   2.3     -258.7  -100.4
H13   137.4   -252.1  15.1
H14   167.2   -239.1  -160.4
H15   -148.1  38.6    201.6
H16   -144.7  125.3   -98.5
H17   -330.7  175.2   142.6

28 zJ higher:
atom  x (pm)  y (pm)  z (pm)
C1    247.8   11.6    -10.6
P2    82.9    -30.2   -70.6
C3    102.3   -215.8  -82.5
N4    1.4     -24.3   84.3
C5    -104.8  42.1    102.2
C6    -184.7  119.0   3.0
C7    -292.0  178.0   44.1
Cl8   -388.5  275.1   -64.4
H9    321.1   -11.0   -92.2
H10   257.0   116.5   13.5
H11   272.9   -51.1   75.3
H12   1.2     -256.8  -98.9
H13   137.4   -249.7  15.9
H14   168.4   -239.8  -164.6
H15   -148.9  41.7    200.0
H16   -147.5  126.4   -99.2
H17   -332.3  174.6   145.0

COC(=O)[C@H]1CC[C@H](C(C)=O)C1=O

Relaxed:
atom  x (pm)  y (pm)  z (pm)
C1    -159.8  387.5   -64.1
O2    -163.0  249.8   -24.0
C3    -87.7   168.9   -98.9
O4    -25.0   204.5   -195.4
C5    -88.2   28.0    -46.0
C6    -78.1   -81.4   -151.5
C7    -20.1   -200.4  -74.5
C8    84.5    -139.1  17.7
C9    106.5   -211.9  149.7
C10   231.2   -175.9  225.1
O11   25.7    -292.1  190.4
C12   34.8    4.2     42.6
O13   84.3    84.6    117.0
H14   -197.4  397.9   -165.5
H15   -58.0   425.2   -59.6
H16   -223.4  439.7   6.3
H17   -175.3  13.3    18.3
H18   -174.0  -103.7  -197.6
H19   -9.6    -48.2   -229.6
H20   -96.7   -247.6  -13.0
H21   21.5    -276.6  -139.9
H22   181.2   -127.5  -32.4
H23   235.2   -67.7   238.0
H24   318.4   -204.9  166.2
H25   232.9   -226.5  321.0

25 zJ higher:
atom  x (pm)  y (pm)  z (pm)
C1    -159.8  387.5   -64.1
O2    -163.0  249.8   -24.0
C3    -87.7   168.9   -98.9
O4    -25.0   204.5   -195.4
C5    -88.2   28.0    -46.0
C6    -78.1   -81.4   -151.5
C7    -20.1   -200.4  -74.5
C8    84.5    -139.1  17.7
C9    106.5   -211.9  149.7
C10   231.2   -175.9  225.1
O11   25.7    -292.1  190.4
C12   34.8    4.2     42.6
O13   84.3    84.6    117.0
H14   -194.4  397.1   -157.3
H15   -58.0   425.2   -59.6
H16   -223.4  439.7   6.3
H17   -175.3  13.3    18.3
H18   -174.0  -103.7  -197.6
H19   -9.6    -48.2   -229.6
H20   -96.7   -247.6  -13.0
H21   21.5    -276.6  -139.9
H22   181.2   -127.5  -32.4
H23   235.2   -67.7   238.0
H24   318.4   -204.9  166.2
H25   232.9   -226.5  321.0

C#C[C@H](O)/C=C/C(=O)[SiH3]

211 zJ higher:
atom  x (pm)  y (pm)  z (pm)
C1    -98.7   -241.4  233.1
C2    -25.8   -164.9  200.0
C3    71.3    -59.1   167.5
O4    69.5    47.4    259.0
C5    47.2    -0.2    30.0
C6    -46.4   -31.2   -59.9
C7    -65.2   29.0    -191.8
O8    -159.6  -13.2   -261.5
Si9   35.6    172.3   -244.2
H10   -170.7  -327.9  260.0
H11   169.5   -91.7   166.0
H12   -12.6   78.6    269.5
H13   114.4   85.6    3.6
H14   -119.7  -115.0  -39.9
H15   183.2   146.5   -239.8
H16   12.7    187.5   -391.6
H17   3.4     298.9   -170.3

Relaxed:
atom  x (pm)  y (pm)  z (pm)
C1    -102.5  -248.0  230.0
C2    -23.5   -162.0  200.5
C3    70.2    -55.0   165.1
O4    71.1    48.9    262.1
C5    45.2    2.8     28.3
C6    -49.3   -36.9   -57.4
C7    -69.0   27.6    -189.0
O8    -158.8  -10.7   -262.6
Si9   40.2    174.0   -249.5
H10   -171.1  -324.6  256.7
H11   171.6   -95.5   167.2
H12   -19.2   80.1    272.2
H13   112.0   84.6    3.6
H14   -116.6  -118.4  -33.4
H15   183.7   144.7   -230.7
H16   9.4     193.6   -391.7
H17   6.5     294.7   -171.4

[N-]=[N+]=NC(=O)/C=C/CF

Relaxed:
atom  x (pm)  y (pm)  z (pm)
N1    -250.0  -86.0   -370.2
N2    -217.9  -68.7   -264.0
N3    -192.8  -50.6   -142.8
C4    -54.5   -24.4   -120.9
O5    27.6    -21.1   -209.4
C6    -27.5   -2.3    22.4
C7    96.8    23.8    62.5
C8    136.0   47.9    203.8
F9    27.2    40.4    288.2
H10   -110.4  -8.0    91.3
H11   176.1   28.3    -11.3
H12   209.1   -26.3   236.2
H13   180.4   147.0   214.5

59 zJ higher:
atom  x (pm)  y (pm)  z (pm)
N1    -249.6  -87.0   -373.4
N2    -220.6  -65.7   -262.1
N3    -194.9  -52.5   -144.3
C4    -53.7   -24.4   -119.2
O5    27.5    -22.6   -208.1
C6    -31.1   -4.2    26.1
C7    98.5    23.4    63.0
C8    137.5   48.6    206.2
F9    29.1    40.1    290.9
H10   -111.1  -4.7    87.4
H11   175.4   28.6    -10.8
H12   209.3   -23.8   236.5
H13   178.5   149.1   213.0

CC(C)[C@H]1C(=O)OC[C@@H]1C#N

Relaxed:
atom  x (pm)  y (pm)  z (pm)
C1    119.3   183.8   -40.8
C2    66.8    90.9    68.0
C3    -59.9   147.0   131.5
C4    47.9    -51.1   14.7
C5    13.9    -150.5  124.8
O6    53.7    -150.7  237.3
O7    -72.2   -244.4  77.7
C8    -96.5   -224.2  -61.6
C9    -65.1   -75.9   -85.9
C10   -30.3   -49.2   -225.0
N11   -2.3    -30.6   -335.6
H12   210.9   145.3   -85.6
H13   140.6   282.2   0.7
H14   46.2    196.7   -120.7
H15   142.3   82.1    146.4
H16   -100.8  79.4    206.6
H17   -136.8  167.1   56.8
H18   -37.8   241.5   180.7
H19   142.1   -85.4   -29.3
H20   -199.8  -250.1  -82.0
H21   -30.2   -288.3  -119.6
H22   -152.0  -15.8   -59.5

225 zJ higher:
atom  x (pm)  y (pm)  z (pm)
C1    117.0   181.3   -42.0
C2    70.9    96.9    65.7
C3    -49.5   152.4   130.0
C4    56.5    -51.2   19.2
C5    11.8    -152.3  125.3
O6    56.5    -150.7  239.5
O7    -71.2   -251.0  74.8
C8    -99.6   -219.5  -60.5
C9    -71.2   -73.8   -84.7
C10   -26.1   -56.8   -224.1
N11   -6.2    -30.6   -338.7
H12   208.6   143.7   -86.5
H13   141.1   280.6   1.7
H14   44.5    197.7   -118.8
H15   144.2   84.7    151.3
H16   -101.2  77.6    202.9
H17   -140.0  162.3   53.3
H18   -39.9   240.1   177.0
H19   151.0   -78.4   -28.2
H20   -206.0  -248.2  -77.1
H21   -31.5   -287.7  -119.4
H22   -153.1  -19.9   -58.9

N#C[C@](N)(CC1CC1)C1CC1

Relaxed:
atom  x (pm)  y (pm)  z (pm)
N1    -135.5  -178.6  -129.0
C2    -78.3   -117.7  -48.9
C3    -6.5    -42.5   57.2
N4    -89.3   -26.1   176.3
C5    33.4    95.5    3.3
C6    -82.4   186.1   -28.8
C7    -152.2  174.4   -161.5
C8    -64.4   293.0   -132.9
C9    117.9   -119.4  97.4
C10   197.0   -199.1  -1.7
C11   117.8   -269.4  105.4
H12   -108.2  -116.9  217.1
H13   -178.5  15.2    152.2
H14   94.4    81.1    -86.1
H15   96.6    141.4   79.6
H16   -144.0  214.1   55.6
H17   -259.0  189.6   -164.5
H18   -115.5  99.8    -230.4
H19   -111.6  388.5   -116.2
H20   31.2    297.6   -182.8
H21   173.5   -67.0   174.0
H22   159.1   -206.1  -102.6
H23   304.5   -197.0  7.1
H24   171.3   -315.2  187.1
H25   28.8    -321.6  73.3

93 zJ higher:
atom  x (pm)  y (pm)  z (pm)
N1    -135.5  -178.6  -129.0
C2    -78.3   -117.7  -48.9
C3    -6.5    -42.5   57.2
N4    -89.3   -26.1   176.3
C5    41.0    101.1   12.4
C6    -82.4   186.1   -28.8
C7    -152.2  174.4   -161.5
C8    -64.4   293.0   -132.9
C9    117.9   -119.4  97.4
C10   197.0   -199.1  -1.7
C11   117.8   -269.4  105.4
H12   -108.2  -116.9  217.1
H13   -178.5  15.2    152.2
H14   94.4    81.1    -86.1
H15   96.6    141.4   79.6
H16   -144.0  214.1   55.6
H17   -259.0  189.6   -164.5
H18   -115.5  99.8    -230.4
H19   -111.6  388.5   -116.2
H20   31.2    297.6   -182.8
H21   173.5   -67.0   174.0
H22   159.1   -206.1  -102.6
H23   304.5   -197.0  7.1
H24   171.3   -315.2  187.1
H25   28.8    -321.6  73.3

CSC(=O)CF

21 zJ higher:
atom  x (pm)  y (pm)  z (pm)
C1    148.7   110.3   100.7
S2    77.3    -53.3   78.0
C3    -49.5   -9.1    -40.2
O4    -66.5   104.6   -82.3
C5    -132.1  -120.5  -88.3
F6    -101.1  -238.7  -27.2
H7    224.9   102.0   180.2
H8    67.3    183.1   132.2
H9    192.9   150.9   10.4
H10   -122.6  -126.7  -197.7
H11   -238.5  -99.5   -62.5

Relaxed:
atom  x (pm)  y (pm)  z (pm)
C1    146.4   112.3   100.5
S2    77.1    -52.0   76.8
C3    -46.9   -7.2    -39.4
O4    -65.1   105.1   -80.1
C5    -134.0  -121.2  -87.9
F6    -98.9   -240.6  -29.1
H7    221.4   103.0   178.5
H8    68.4    181.2   131.2
H9    192.1   147.5   8.6
H10   -122.8  -129.9  -195.8
H11   -237.6  -98.4   -63.4